Computed positions (Å), a relaxed molecule. Atoms in no particular order

atom	x (Å)	y (Å)	z (Å)
H1	1.216	-1.333	1.752
H2	-2.597	0.272	1.309
H3	2.834	3.349	0.448
H4	-3.208	-1.560	-0.383
C5	1.645	0.291	0.410
H6	-1.307	1.481	1.117
H7	3.155	1.926	-1.861
C8	0.992	-0.981	0.756
C9	-2.729	-1.090	-1.244
H10	-3.460	-0.467	-1.757
H11	1.510	1.621	2.123
C12	-0.422	-1.288	0.274
H13	-2.403	-1.867	-1.936
H14	1.067	-1.774	-1.298
O15	2.182	0.418	-0.835
C16	1.831	1.441	1.111
C17	0.763	-2.026	-0.292
H18	-1.032	-1.836	0.985
C19	-2.076	0.912	0.595
C20	2.519	2.343	0.239
P21	-1.289	-0.062	-0.749
H22	-2.788	1.616	0.167
C23	2.699	1.671	-0.922
H24	0.900	-3.059	-0.010

SMILES: CP(C)[C@H]1C[C@H]1c1ccco1